Reaction enthalpies from bond strengths, calculated (isolated molecules, 298.15 K, bond dissociation enthalpies in kcal/mol, from a machine-learned potential, ±0.4 kcal/mol)

CC(=O)CCCl + hydrogen ([H][H]) -> acetone (CC(C)=O) + chloromethane (CCl)
Broken: C-C in CC(=O)CCCl 82.9, H-H in hydrogen ([H][H]) 104.1
Formed: C-H in acetone (CC(C)=O) 96.4, C-H in chloromethane (CCl) 99.1
ΔH = 187.0 - 195.5 = -8.5 kcal/mol

NC1CC(CO)CO1 + ammonia (N) -> hydrazine (NN) + OCC1CCOC1
Broken: N-C in NC1CC(CO)CO1 88.4, N-H in ammonia (N) 107.2
Formed: N-N in hydrazine (NN) 65.4, C-H in OCC1CCOC1 94.3
ΔH = 195.6 - 159.7 = 35.9 kcal/mol

C[SiH2]SC + methane (C) -> ethane (CC) + C[SiH2]S
Broken: C-S in C[SiH2]SC 73.1, C-H in methane (C) 104.7
Formed: C-C in ethane (CC) 90.0, S-H in C[SiH2]S 89.3
ΔH = 177.8 - 179.3 = -1.5 kcal/mol